**Bond strengths (computed, isolated molecules, 298.15 K, from a machine-learned potential, ±0.6 kcal/mol)**

CC(CS)OC(=O)CB(O)O

| bond | radicals formed | bond dissociation enthalpy (kcal/mol) |
| --- | --- | --- |
| B-O | CC(CS)OC(=O)C[B]O + [OH] | 150.6 |
| O-H | CC(CS)OC(=O)CB([O])O + [H] | 116.5 |
| C-B | [CH2]C(=O)OC(C)CS + O[B]O | 104.4 |
| C-H | [CH2]C(CS)OC(=O)CB(O)O + [H] | 103.0 |
| C-O | CC([O])CS + O=[C]CB(O)O | 101.7 |
| C-H | C[C](CS)OC(=O)CB(O)O + [H] | 97.8 |
| C-H | CC([CH]S)OC(=O)CB(O)O + [H] | 94.3 |
| C-C | CC(CS)O[C]=O + [CH2]B(O)O | 93.4 |
| C-H | CC(CS)OC(=O)[CH]B(O)O + [H] | 93.3 |
| C-O | C[CH]CS + [O]C(=O)CB(O)O | 90.3 |
| C-C | [CH3] + O=C(CB(O)O)O[CH]CS | 89.1 |
| S-H | CC(C[S])OC(=O)CB(O)O + [H] | 87.0 |
| C-C | C[CH]OC(=O)CB(O)O + [CH2]S | 82.6 |
| C-S | [CH2]C(C)OC(=O)CB(O)O + [SH] | 75.1 |

CC(=O)Oc1ccc(-c2ccccc2)cn1

| bond | radicals formed | bond dissociation enthalpy (kcal/mol) |
| --- | --- | --- |
| C-C | CC(=O)Oc1cc[c]cn1 + [c]1ccccc1 | 119.4 |
| C-H | CC(=O)Oc1[c]cc(-c2ccccc2)cn1 + [H] | 113.9 |
| C-H | CC(=O)Oc1ccc(-c2cc[c]cc2)cn1 + [H] | 113.1 |
| C-H | CC(=O)Oc1ccc(-c2c[c]ccc2)cn1 + [H] | 112.8 |
| C-H | CC(=O)Oc1c[c]c(-c2ccccc2)cn1 + [H] | 112.7 |
| C-H | CC(=O)Oc1ccc(-c2[c]cccc2)cn1 + [H] | 112.6 |
| C-H | CC(=O)Oc1ccc(-c2ccccc2)[c]n1 + [H] | 107.8 |
| C-O | CC([O])=O + [c]1ccc(-c2ccccc2)cn1 | 98.7 |
| C-H | [CH2]C(=O)Oc1ccc(-c2ccccc2)cn1 + [H] | 98.6 |
| C-C | [CH3] + O=[C]Oc1ccc(-c2ccccc2)cn1 | 92.3 |
| C-O | C[C]=O + [O]c1ccc(-c2ccccc2)cn1 | 77.8 |